**Conformers of CCOC(=O)[C@H](O)C#N (computed, isolated molecules, atoms numbered as in the SMILES, hydrogens last, machine-learned potential, ±0.4 kJ/mol)**

conformer	shape	relative energy (kJ/mol)
1	C1-C2-O3-C4 83°; C2-O3-C4-O5 5°; O3-C4-C6-O7 -169°; C4-C6-O7-H16 -17°; hydrogen bond O7-H···O5 2.08 Å	0.0
2	C1-C2-O3-C4 180°; C2-O3-C4-O5 3°; O3-C4-C6-O7 -170°; C4-C6-O7-H16 -16°; hydrogen bond O7-H···O5 2.07 Å	0.1
3	C1-C2-O3-C4 -83°; C2-O3-C4-O5 2°; O3-C4-C6-O7 -170°; C4-C6-O7-H16 -16°; hydrogen bond O7-H···O5 2.07 Å	0.8
4	C1-C2-O3-C4 -82°; C2-O3-C4-O5 -3°; O3-C4-C6-O7 35°; C4-C6-O7-H16 -48°	10.2
5	C1-C2-O3-C4 178°; C2-O3-C4-O5 -1°; O3-C4-C6-O7 36°; C4-C6-O7-H16 -49°	10.5